# Bonds broken and formed (computed, gas phase, 298.15 K, bond dissociation enthalpies in kJ/mol, ±3 kJ/mol)

CC(=O)Nc1cccc(C=CCN(C)C)c1 + C -> CCC=Cc1cccc(NC(C)=O)c1 + CNC: ΔH 4.2 kJ/mol
  broken: C-N in CC(=O)Nc1cccc(C=CCN(C)C)c1 254.1, C-H in C 438.0
  formed: C-C in CCC=Cc1cccc(NC(C)=O)c1 295.3, N-H in CNC 392.6